Torsional profiles, computed (gas phase, the rest relaxed at each angle, atoms numbered as in the SMILES, hydrogens last, ±0.4 kJ/mol)

**ClCC1=NOCC1**

{"cl1_c2_c3_n4_angle_degrees": -165, "torsional_energy_kj_per_mol": 9.4}
{"cl1_c2_c3_n4_angle_degrees": -150, "torsional_energy_kj_per_mol": 4.8}
{"cl1_c2_c3_n4_angle_degrees": -135, "torsional_energy_kj_per_mol": 1.2}
{"cl1_c2_c3_n4_angle_degrees": -120, "torsional_energy_kj_per_mol": 0.0}
{"cl1_c2_c3_n4_angle_degrees": -105, "torsional_energy_kj_per_mol": 1.7}
{"cl1_c2_c3_n4_angle_degrees": -90, "torsional_energy_kj_per_mol": 5.6}
{"cl1_c2_c3_n4_angle_degrees": -75, "torsional_energy_kj_per_mol": 11.5}
{"cl1_c2_c3_n4_angle_degrees": -60, "torsional_energy_kj_per_mol": 16.9}
{"cl1_c2_c3_n4_angle_degrees": -45, "torsional_energy_kj_per_mol": 18.8}
{"cl1_c2_c3_n4_angle_degrees": -30, "torsional_energy_kj_per_mol": 17.5}
{"cl1_c2_c3_n4_angle_degrees": -15, "torsional_energy_kj_per_mol": 15.7}
{"cl1_c2_c3_n4_angle_degrees": 0, "torsional_energy_kj_per_mol": 15.0}
{"cl1_c2_c3_n4_angle_degrees": 15, "torsional_energy_kj_per_mol": 15.7}
{"cl1_c2_c3_n4_angle_degrees": 30, "torsional_energy_kj_per_mol": 17.5}
{"cl1_c2_c3_n4_angle_degrees": 45, "torsional_energy_kj_per_mol": 18.8}
{"cl1_c2_c3_n4_angle_degrees": 60, "torsional_energy_kj_per_mol": 16.9}
{"cl1_c2_c3_n4_angle_degrees": 75, "torsional_energy_kj_per_mol": 11.5}
{"cl1_c2_c3_n4_angle_degrees": 90, "torsional_energy_kj_per_mol": 5.6}
{"cl1_c2_c3_n4_angle_degrees": 105, "torsional_energy_kj_per_mol": 1.7}
{"cl1_c2_c3_n4_angle_degrees": 120, "torsional_energy_kj_per_mol": 0.0}
{"cl1_c2_c3_n4_angle_degrees": 135, "torsional_energy_kj_per_mol": 1.2}
{"cl1_c2_c3_n4_angle_degrees": 150, "torsional_energy_kj_per_mol": 4.8}
{"cl1_c2_c3_n4_angle_degrees": 165, "torsional_energy_kj_per_mol": 9.4}
{"cl1_c2_c3_n4_angle_degrees": 180, "torsional_energy_kj_per_mol": 12.2}

**CC/C=N/O**

{"c1_c2_c3_n4_angle_degrees": -165, "torsional_energy_kj_per_mol": 6.9}
{"c1_c2_c3_n4_angle_degrees": -150, "torsional_energy_kj_per_mol": 3.9}
{"c1_c2_c3_n4_angle_degrees": -135, "torsional_energy_kj_per_mol": 1.2}
{"c1_c2_c3_n4_angle_degrees": -120, "torsional_energy_kj_per_mol": 0.0}
{"c1_c2_c3_n4_angle_degrees": -105, "torsional_energy_kj_per_mol": 0.7}
{"c1_c2_c3_n4_angle_degrees": -90, "torsional_energy_kj_per_mol": 3.1}
{"c1_c2_c3_n4_angle_degrees": -75, "torsional_energy_kj_per_mol": 6.0}
{"c1_c2_c3_n4_angle_degrees": -60, "torsional_energy_kj_per_mol": 7.7}
{"c1_c2_c3_n4_angle_degrees": -45, "torsional_energy_kj_per_mol": 6.9}
{"c1_c2_c3_n4_angle_degrees": -30, "torsional_energy_kj_per_mol": 4.2}
{"c1_c2_c3_n4_angle_degrees": -15, "torsional_energy_kj_per_mol": 1.4}
{"c1_c2_c3_n4_angle_degrees": 0, "torsional_energy_kj_per_mol": 0.3}
{"c1_c2_c3_n4_angle_degrees": 15, "torsional_energy_kj_per_mol": 1.4}
{"c1_c2_c3_n4_angle_degrees": 30, "torsional_energy_kj_per_mol": 4.2}
{"c1_c2_c3_n4_angle_degrees": 45, "torsional_energy_kj_per_mol": 6.9}
{"c1_c2_c3_n4_angle_degrees": 60, "torsional_energy_kj_per_mol": 7.7}
{"c1_c2_c3_n4_angle_degrees": 75, "torsional_energy_kj_per_mol": 6.0}
{"c1_c2_c3_n4_angle_degrees": 90, "torsional_energy_kj_per_mol": 3.1}
{"c1_c2_c3_n4_angle_degrees": 105, "torsional_energy_kj_per_mol": 0.7}
{"c1_c2_c3_n4_angle_degrees": 120, "torsional_energy_kj_per_mol": 0.0}
{"c1_c2_c3_n4_angle_degrees": 135, "torsional_energy_kj_per_mol": 1.2}
{"c1_c2_c3_n4_angle_degrees": 150, "torsional_energy_kj_per_mol": 3.9}
{"c1_c2_c3_n4_angle_degrees": 165, "torsional_energy_kj_per_mol": 6.9}
{"c1_c2_c3_n4_angle_degrees": 180, "torsional_energy_kj_per_mol": 8.3}